**Tautomeric equilibria, computed (gas phase, 298.15 K, machine-learned potential, ±0.4 kcal/mol)**

tautomer A,tautomer B,ΔH (A to B) (kcal/mol),ΔG (A to B) (kcal/mol),B at equilibrium (%)
CC(=O)c1csc(=O)[nH]1,CC(=O)c1csc(O)n1,9.6,9.8,<1
C=C(O)c1csc(O)n1,CC(=O)c1csc(O)n1,-11.1,-11.8,>99
C=C(O)c1csc(=O)[nH]1,CC(=O)c1csc(O)n1,-4.5,-4.8,>99